Calculated enthalpies of isomers (isolated molecules, 298.15 K, from a machine-learned potential, ±0.011 eV):

C11H18BNO4S

isomer: ΔH relative to the lowest isomer listed (eV)
- O=C(O)[C@H]1CN[C@]2(B(O)O)[C@@H](S)[C@@H]3CC[C@@H]3[C@H]2C1: 0.064
- O=C(O)[C@H]1CN[C@@]2(B(O)O)[C@H](S)[C@H]3CC[C@H]3[C@H]2C1: 0.019
- O=C(O)[C@H]1CN[C@]2(B(O)O)[C@@H](S)[C@H]3CC[C@H]3[C@H]2C1: 0.150
- O=C(O)[C@H]1CN[C@]2(B(O)O)[C@H](S)[C@@H]3CC[C@@H]3[C@H]2C1: 0.000

C7H13NO2S

- CO/C(C[C@H]1CO1)=N\CSC: 0.167
- CO/C(C[C@H]1CO1)=N/CSC: 0.000

C5H8FNO2

- CC(=O)OC/N=C/CF: 0.000
- CC(=O)OC/N=C\CF: 0.128

C14H23NO2

- O=C(C1CCCC1)[C@H]1CCN[C@H]2CCOC[C@H]21: 0.322
- O=C(C1CCCC1)[C@H]1CCN[C@@H]2CCOC[C@H]21: 0.346
- O=C(C1CCCC1)[C@H]1CCN[C@H]2CCOC[C@@H]21: 0.000
- O=C(C1CCCC1)[C@H]1CCN[C@@H]2CCOC[C@@H]21: 0.169

C10H18S

- CS[C@@H]1CC[C@H](C2CC2)CC1: 0.031
- CS[C@@H]1CC[C@@H](C2CC2)CC1: 0.000

C12H20O

- CC(=O)[C@H]1C=CCC[C@H]1C(C)(C)C: 0.088
- CC(=O)[C@H]1C=CCC[C@@H]1C(C)(C)C: 0.000

C15H28N2OS

- NC[C@H]1CNC[C@H](/C=C/[C@H]2CCCCCO2)CSC1: 0.021
- NC[C@H]1CNC[C@H](/C=C/[C@@H]2CCCCCO2)CSC1: 0.053
- NC[C@H]1CNC[C@H](/C=C\[C@H]2CCCCCO2)CSC1: 0.011
- NC[C@H]1CNC[C@H](/C=C\[C@@H]2CCCCCO2)CSC1: 0.000

C12H26BrN3O2S2

- CO[C@H](Br)CC[C@@H](C)[C@]1(N)[C@H](SC)OSC[C@@H](N)[C@@H]1N: 0.218
- CO[C@H](Br)CC[C@H](C)[C@@]1(N)[C@H](SC)OSC[C@@H](N)[C@H]1N: 0.000
- CO[C@H](Br)CC[C@H](C)[C@@]1(N)[C@H](SC)OSC[C@H](N)[C@@H]1N: 0.160
- CO[C@H](Br)CC[C@@H](C)[C@]1(N)[C@H](SC)OSC[C@H](N)[C@H]1N: 0.192